Computed dissociation curves (gas phase, molecules kept rigid in the shapes that they have in contact, zero with the same shapes far apart, ±0.4 kJ/mol):

BrC1CCCC1 and methyl formate (COC=O), C···O

| distance (Å) | interaction energy (kJ/mol) |
| --- | --- |
| 2.86 | -6.4 |
| 3.06 | -11.1 |
| 3.26 | -12.1 |
| 3.46 | -11.5 |
| 3.66 | -10.4 |
| 3.96 | -8.3 |
| 4.26 | -6.6 |
| 4.76 | -4.4 |
| 5.26 | -3.1 |
| 6.26 | -1.7 |
| 7.26 | -1.0 |
| 9.26 | -0.5 |

[SiH3]c1ccon1 and formaldehyde (C=O), Si···O

| distance (Å) | interaction energy (kJ/mol) |
| --- | --- |
| 2.71 | -10.0 |
| 2.91 | -17.8 |
| 3.11 | -19.6 |
| 3.31 | -18.5 |
| 3.51 | -16.3 |
| 3.81 | -12.6 |
| 4.11 | -9.4 |
| 4.61 | -5.8 |
| 5.11 | -3.6 |
| 6.11 | -1.6 |
| 7.11 | -0.9 |
| 9.11 | -0.3 |

ethylene oxide (C1CO1) and phenol (Oc1ccccc1), O···H

| distance (Å) | interaction energy (kJ/mol) |
| --- | --- |
| 1.44 | -9.3 |
| 1.64 | -31.6 |
| 1.84 | -36.4 |
| 2.04 | -34.1 |
| 2.24 | -29.4 |
| 2.54 | -22.0 |
| 2.84 | -16.1 |
| 3.34 | -9.6 |
| 3.84 | -5.9 |
| 4.84 | -2.6 |
| 5.84 | -1.3 |
| 7.84 | -0.5 |

C=C[C@@H](O)CO and ammonia (N), H···N

| distance (Å) | interaction energy (kJ/mol) |
| --- | --- |
| 1.50 | -13.3 |
| 1.70 | -32.3 |
| 1.90 | -36.4 |
| 2.10 | -34.2 |
| 2.30 | -29.7 |
| 2.60 | -22.6 |
| 2.90 | -16.7 |
| 3.40 | -10.1 |
| 3.90 | -6.3 |
| 4.90 | -2.8 |
| 5.90 | -1.4 |
| 7.90 | -0.6 |

CS(=O)(=O)CBr and hydrogen chloride (Cl), S···Cl

| distance (Å) | interaction energy (kJ/mol) |
| --- | --- |
| 3.45 | -11.9 |
| 3.65 | -25.9 |
| 3.85 | -29.0 |
| 4.05 | -27.3 |
| 4.25 | -23.6 |
| 4.55 | -17.7 |
| 4.85 | -12.8 |
| 5.35 | -7.3 |
| 5.85 | -4.3 |
| 6.85 | -1.7 |
| 7.85 | -0.7 |
| 9.85 | -0.2 |

C=C[C@@H](F)Cl and ethanol (CCO), Cl···O

| distance (Å) | interaction energy (kJ/mol) |
| --- | --- |
| 2.98 | -13.8 |
| 3.18 | -20.1 |
| 3.38 | -21.6 |
| 3.58 | -20.7 |
| 3.78 | -18.8 |
| 4.08 | -15.4 |
| 4.38 | -12.1 |
| 4.88 | -7.9 |
| 5.38 | -5.0 |
| 6.38 | -2.0 |
| 7.38 | -0.9 |
| 9.38 | -0.2 |